Tautomers, calculated (isolated molecules, 298.15 K, ±0.4 kcal/mol)

tautomer A: tautomer B | ΔH (A to B) (kcal/mol) | ΔG (A to B) (kcal/mol)
- COC=CNC(C)=O: COC=CN=C(C)O | 12.2 | 13.1
- COC=CNC(C)=O: C=C(O)NC=COC | 25.0 | 25.6
- COC=COCC(N)=O: COC=COCC(=N)O | 13.1 | 14.0
- COC=COCC(N)=O: COC=COC=C(N)O | 25.4 | 25.9
- CSC=COCC=O: CSC=COC=CO | 5.7 | 5.9
- NC(=O)COC=CO: NC(=O)COCC=O | -5.2 | -4.9
- NC(=O)COC=CO: NC(O)=COCC=O | 16.7 | 17.2
- NC(=O)COC=CO: N=C(O)COC=CO | 12.0 | 12.4
- NC(=O)COC=CO: NC(O)=COC=CO | 23.7 | 23.7
- NC=COCCCl: N=CCOCCCl | 1.5 | 1.2
- OC=COCC(F)(F)F: O=CCOCC(F)(F)F | -5.3 | -5.0
- C=CCOC=CS: C=CCOCC=S | 6.1 | 5.8
- C=COC(C=C)C(=O)O: C=COC(C=C)=C(O)O | 17.0 | 16.6